Computed positions (Å), relaxed molecules. Atoms in the order of the SMILES, hydrogens last

C=CC[C@@H](CBr)OC(C)=O

21
C=CC[C@@H](CBr)OC(C)=O
C -0.445 1.654 3.017
C 0.308 1.354 1.960
C -0.233 0.979 0.616
C 0.197 -0.425 0.193
C -0.478 -1.482 1.028
Br 0.201 -3.253 0.626
O -0.204 -0.659 -1.165
C 0.656 -0.238 -2.116
C 0.145 -0.582 -3.481
O 1.687 0.334 -1.873
H -0.002 1.924 3.964
H -1.526 1.645 2.957
H 1.389 1.377 2.053
H 0.151 1.668 -0.138
H -1.323 1.043 0.609
H 1.280 -0.515 0.257
H -1.547 -1.509 0.835
H -0.292 -1.310 2.082
H -0.813 -0.093 -3.646
H -0.013 -1.655 -3.551
H 0.862 -0.257 -4.226

Double bonds: C1=C2, C8=O10

C=CO[C@@H]([SiH3])/C=C/N(C)C

25
C=CO[C@@H]([SiH3])/C=C/N(C)C
C -0.047 2.774 -1.434
C 0.850 3.008 -0.474
O 1.644 2.121 0.176
C 1.517 0.730 -0.176
Si 3.088 -0.081 0.495
C 0.299 0.095 0.410
C -0.591 -0.582 -0.335
N -1.755 -1.187 0.096
C -2.134 -2.393 -0.614
C -1.964 -1.248 1.523
H -0.574 3.615 -1.852
H -0.285 1.788 -1.798
H 1.044 4.009 -0.113
H 1.504 0.633 -1.268
H 4.291 0.612 -0.006
H 3.060 -0.031 1.970
H 3.108 -1.490 0.053
H 0.181 0.187 1.482
H -0.432 -0.667 -1.405
H -2.007 -2.238 -1.684
H -1.533 -3.260 -0.313
H -3.182 -2.614 -0.420
H -2.947 -1.673 1.719
H -1.931 -0.247 1.945
H -1.206 -1.864 2.026

Double bonds: C1=C2, C6=C7

COc1ccc(CNC(=O)[C@@H](N)C(C)=O)cc1

33
COc1ccc(CNC(=O)[C@@H](N)C(C)=O)cc1
C 0.879 2.347 -4.686
O 0.936 1.059 -4.109
C 1.099 0.997 -2.760
C 1.239 2.106 -1.933
C 1.404 1.916 -0.559
C 1.433 0.647 -0.001
C 1.573 0.451 1.485
N 0.317 0.098 2.123
C -0.068 -1.178 2.279
O 0.609 -2.153 1.977
C -1.479 -1.342 2.851
N -1.962 -0.145 3.509
C -2.457 -1.732 1.733
C -2.029 -2.767 0.735
O -3.546 -1.205 1.692
C 1.295 -0.458 -0.850
C 1.128 -0.288 -2.211
H 0.735 2.191 -5.750
H 0.042 2.921 -4.285
H 1.808 2.896 -4.522
H 1.226 3.108 -2.333
H 1.514 2.784 0.079
H 2.270 -0.357 1.697
H 1.948 1.362 1.950
H -0.356 0.796 2.402
H -1.418 -2.222 3.501
H -2.957 -0.062 3.338
H -1.799 -0.178 4.505
H -2.908 -3.153 0.230
H -1.454 -3.559 1.207
H -1.369 -2.295 0.006
H 1.320 -1.453 -0.424
H 1.027 -1.135 -2.874

Double bonds: C9=O10, C13=O15
Aromatic bonds: C3:C4, C3:C17, C4:C5, C5:C6, C6:C16, C16:C17

C=CCCC#C[Si](C)(C)C

26
C=CCCC#C[Si](C)(C)C
C 2.787 3.412 0.546
C 1.899 2.447 0.775
C 1.914 1.560 1.978
C 2.040 0.073 1.611
C 0.909 -0.399 0.814
C -0.048 -0.754 0.154
Si -1.483 -1.291 -0.849
C -2.852 -1.818 0.300
C -2.036 0.148 -1.898
C -0.957 -2.716 -1.928
H 3.585 3.618 1.247
H 2.738 4.024 -0.342
H 1.111 2.260 0.052
H 0.992 1.694 2.548
H 2.746 1.835 2.627
H 2.107 -0.523 2.521
H 2.964 -0.085 1.051
H -3.163 -0.994 0.943
H -2.529 -2.640 0.939
H -3.722 -2.152 -0.268
H -2.902 -0.126 -2.504
H -2.315 0.999 -1.277
H -1.240 0.467 -2.571
H -0.156 -2.418 -2.606
H -1.795 -3.073 -2.531
H -0.596 -3.549 -1.326

Double bond: C1=C2
Triple bond: C5#C6

C=C/C=C(\COC)C(=O)C(=C)C

26
C=C/C=C(\COC)C(=O)C(=C)C
C -3.020 -0.166 1.998
C -1.902 -0.724 1.511
C -0.909 0.055 0.796
C 0.235 -0.439 0.280
C 0.594 -1.905 0.374
O -0.358 -2.768 -0.220
C -0.400 -2.630 -1.627
C 1.127 0.416 -0.549
O 1.754 -0.085 -1.471
C 1.274 1.879 -0.282
C 1.186 2.369 0.959
C 1.667 2.712 -1.464
H -3.221 0.888 1.863
H -3.753 -0.751 2.534
H -1.727 -1.783 1.632
H -1.134 1.107 0.661
H 1.575 -2.060 -0.080
H 0.642 -2.202 1.422
H 0.583 -2.815 -2.068
H -0.728 -1.629 -1.920
H -1.112 -3.364 -1.992
H 0.944 1.739 1.802
H 1.385 3.414 1.156
H 2.592 2.336 -1.895
H 0.909 2.654 -2.245
H 1.799 3.752 -1.175

Double bonds: C1=C2, C3=C4, C8=O9, C10=C11

C=C(C)CSSCC1CC1

24
C=C(C)CSSCC1CC1
C 2.020 -0.768 -0.427
C 1.762 -0.921 0.875
C 2.067 0.134 1.894
C 1.117 -2.172 1.377
S -0.608 -1.935 1.940
S -1.571 -1.448 0.222
C -1.484 0.375 0.209
C -2.186 0.872 -1.020
C -1.707 2.150 -1.652
C -1.448 0.832 -2.328
H 2.478 0.137 -0.804
H 1.783 -1.547 -1.138
H 2.779 -0.240 2.632
H 1.164 0.417 2.435
H 2.489 1.023 1.428
H 1.117 -2.953 0.621
H 1.624 -2.547 2.271
H -1.948 0.744 1.122
H -0.435 0.666 0.192
H -3.250 0.685 -1.057
H -0.869 2.649 -1.186
H -2.446 2.806 -2.085
H -0.441 0.444 -2.303
H -2.007 0.600 -3.221

Double bond: C1=C2

CC[C@H]1C=C[C@@H](C(=O)O)C=C1

23
CC[C@H]1C=C[C@@H](C(=O)O)C=C1
C 2.068 -0.992 -0.193
C 1.279 -1.740 0.872
C -0.143 -1.187 1.086
C -0.109 0.235 1.556
C -0.661 1.257 0.905
C -1.400 1.094 -0.397
C -0.718 1.922 -1.470
O -0.163 1.498 -2.447
O -0.802 3.242 -1.194
C -1.519 -0.336 -0.824
C -0.972 -1.345 -0.151
H 3.049 -1.443 -0.334
H 1.547 -1.002 -1.150
H 2.213 0.051 0.088
H 1.812 -1.704 1.826
H 1.197 -2.795 0.601
H -0.595 -1.794 1.881
H 0.414 0.427 2.487
H -0.590 2.261 1.300
H -2.396 1.535 -0.283
H -0.334 3.698 -1.905
H -2.077 -0.528 -1.731
H -1.100 -2.356 -0.521

Double bonds: C4=C5, C7=O8, C10=C11